Electron affinities of radicals, calculated (isolated molecules, 298.15 K, from a machine-learned potential, ±0.019 eV)

{"radical": "C=CC1[N]CCO1", "anion": "C=CC1[N-]CCO1", "electron_affinity_ev": 1.234}
{"radical": "CN(C=C[SiH3])C[NH]", "anion": "CN(C=C[SiH3])C[NH-]", "electron_affinity_ev": 1.635}